Proton affinities (calculated, gas phase, 298.15 K, machine-learned potential, ±2 kJ/mol):

COC(=O)c1cnc(Cc2ccccc2)nc1

ion formed: atom | proton affinity (kJ/mol)
- COC(=O)c1cnc(Cc2ccccc2)[nH+]c1: N | 931.3
- COC(=[OH+])c1cnc(Cc2ccccc2)nc1: O | 818.2

COC(=O)c1cnc(Cl)nc1

- COC(=O)c1cnc(Cl)[nH+]c1: N | 866.3
- COC(=[OH+])c1cnc(Cl)nc1: O | 790.4
- C[OH+]C(=O)c1cnc(Cl)nc1: O | 705.0

COC(=O)c1cnc(N(C)C)nc1

- COC(=O)c1cnc(N(C)C)[nH+]c1: N | 935.9
- COC(=O)c1cnc([NH+](C)C)nc1: N | 901.0
- COC(=[OH+])c1cnc(N(C)C)nc1: O | 873.9

COC(=O)c1cnc(S)nc1

- COC(=O)c1cnc(S)[nH+]c1: N | 886.6
- COC(=[OH+])c1cnc(S)nc1: O | 814.4
- COC(=O)c1cnc([SH2+])nc1: S | 758.3